**Vibrations (calculated, gas phase, harmonic)**

CN(C)C[P@](C)[C@H]1CCC[C@H]1C(=O)O[C@@H]1C[C@@H]2CNO[C@@H]2C1, C16H29N2O3P

Harmonic vibrations (cm^-1): 17, 31, 40, 47, 52, 60, 63, 80, 100, 104, 123, 139, 167, 185, 188, 212, 239, 251, 264, 265, 292, 298, 306, 322, 370, 396, 400, 424, 449, 462, 497, 509, 565, 574, 641, 665, 704, 715, 745, 760, 773, 778, 820, 836, 846, 857, 868, 878, 897, 903, 911, 915, 932, 935, 950, 958, 966, 992, 1001, 1020, 1025, 1056, 1063, 1066, 1069, 1086, 1091, 1108, 1111, 1123, 1124, 1146, 1157, 1163, 1195, 1198, 1208, 1216, 1227, 1242, 1248, 1251, 1274, 1276, 1280, 1286, 1297, 1302, 1304, 1315, 1323, 1324, 1336, 1339, 1348, 1356, 1357, 1365, 1379, 1398, 1424, 1428, 1441, 1459, 1470, 1474, 1482, 1486, 1486, 1491, 1495, 1500, 1502, 1505, 1507, 1514, 1517, 1780, 2928, 2937, 2942, 2993, 3020, 3025, 3039, 3046, 3053, 3057, 3064, 3069, 3073, 3074, 3079, 3091, 3095, 3101, 3104, 3109, 3110, 3112, 3121, 3126, 3128, 3132, 3135, 3138, 3501
Zero-point energy: 1173 kJ/mol
Entropy at 298.15 K (vibrations below 60 cm^-1 counted as 60): 676.9 J/(mol K)
Rotational constants (GHz): 0.339, 0.167, 0.123

CN(C)C[P@](C)[C@@H]1c2ccccc2S[C@H]1N, C12H19N2PS

Harmonic vibrations (cm^-1): 27, 41, 59, 78, 83, 127, 151, 165, 191, 218, 242, 255, 261, 272, 302, 309, 326, 377, 391, 404, 411, 445, 455, 482, 533, 544, 606, 695, 704, 713, 728, 746, 760, 800, 839, 861, 868, 880, 883, 896, 952, 957, 991, 994, 1046, 1061, 1068, 1077, 1101, 1122, 1145, 1160, 1163, 1173, 1194, 1204, 1227, 1239, 1270, 1283, 1301, 1306, 1314, 1336, 1337, 1411, 1441, 1460, 1467, 1480, 1480, 1484, 1492, 1494, 1503, 1507, 1517, 1616, 1633, 1662, 2939, 2944, 2962, 3030, 3055, 3065, 3074, 3082, 3104, 3119, 3122, 3131, 3133, 3180, 3186, 3197, 3208, 3490, 3582
Zero-point energy: 774 kJ/mol
Entropy at 298.15 K (vibrations below 60 cm^-1 counted as 60): 551.8 J/(mol K)
Rotational constants (GHz): 0.551, 0.348, 0.303

CN(C)C[P@](C)[C@@H]1c2ccccc2S[C@@H]1N, C12H19N2PS

Harmonic vibrations (cm^-1): 26, 53, 64, 93, 108, 117, 157, 179, 208, 214, 242, 257, 265, 275, 295, 325, 340, 352, 382, 392, 398, 437, 453, 484, 512, 558, 658, 696, 709, 712, 732, 739, 760, 778, 854, 866, 874, 889, 901, 914, 918, 953, 976, 1011, 1050, 1064, 1071, 1075, 1122, 1127, 1139, 1160, 1163, 1177, 1192, 1198, 1223, 1259, 1287, 1303, 1305, 1316, 1317, 1329, 1338, 1406, 1440, 1456, 1471, 1477, 1477, 1486, 1492, 1502, 1503, 1508, 1517, 1615, 1637, 1662, 2910, 2934, 2943, 2993, 3023, 3053, 3073, 3080, 3103, 3110, 3120, 3130, 3139, 3150, 3182, 3194, 3205, 3495, 3588
Zero-point energy: 774 kJ/mol
Entropy at 298.15 K (vibrations below 60 cm^-1 counted as 60): 547.7 J/(mol K)
Rotational constants (GHz): 0.602, 0.341, 0.241

CN(C)C[P@](C)C[P@](C)c1nnn(C(N)=O)n1, C8H18N6OP2

Harmonic vibrations (cm^-1): 13, 44, 55, 70, 80, 102, 110, 123, 127, 148, 172, 195, 212, 219, 233, 242, 247, 260, 285, 297, 314, 354, 363, 372, 378, 394, 457, 502, 532, 580, 651, 681, 696, 708, 711, 732, 738, 761, 770, 784, 861, 887, 897, 911, 918, 936, 1010, 1062, 1066, 1073, 1091, 1114, 1123, 1153, 1165, 1198, 1208, 1239, 1289, 1293, 1305, 1322, 1323, 1336, 1340, 1396, 1410, 1441, 1455, 1457, 1470, 1474, 1475, 1478, 1479, 1491, 1502, 1507, 1518, 1610, 1857, 2893, 2935, 2942, 3008, 3025, 3035, 3042, 3063, 3073, 3085, 3112, 3112, 3126, 3129, 3133, 3136, 3604, 3752
Zero-point energy: 736 kJ/mol
Entropy at 298.15 K (vibrations below 60 cm^-1 counted as 60): 608.6 J/(mol K)
Rotational constants (GHz): 0.528, 0.315, 0.245

CN(C)C[P@](C)C[P@@](C)c1nnn(C(N)=O)n1, C8H18N6OP2

Harmonic vibrations (cm^-1): 13, 23, 36, 39, 55, 58, 82, 106, 130, 148, 170, 175, 189, 196, 225, 234, 237, 260, 269, 292, 313, 330, 343, 378, 399, 403, 452, 506, 527, 571, 670, 681, 692, 700, 730, 743, 754, 759, 763, 784, 856, 883, 899, 912, 919, 941, 1005, 1064, 1065, 1070, 1090, 1112, 1123, 1139, 1161, 1195, 1208, 1232, 1280, 1286, 1306, 1322, 1323, 1336, 1338, 1399, 1424, 1442, 1458, 1458, 1469, 1472, 1473, 1475, 1480, 1493, 1503, 1507, 1518, 1612, 1861, 2916, 2937, 2944, 3023, 3026, 3039, 3048, 3077, 3082, 3092, 3112, 3124, 3128, 3131, 3132, 3144, 3607, 3752
Zero-point energy: 735 kJ/mol
Entropy at 298.15 K (vibrations below 60 cm^-1 counted as 60): 628.1 J/(mol K)
Rotational constants (GHz): 0.593, 0.173, 0.155

CN(C)C[P@](C)N1CCCC[C@@H]1OC(=O)c1cnn[nH]1, C12H22N5O2P

Harmonic vibrations (cm^-1): 16, 35, 41, 54, 56, 68, 88, 97, 138, 140, 172, 183, 200, 209, 237, 243, 260, 261, 278, 296, 319, 367, 382, 396, 403, 418, 454, 476, 488, 560, 602, 617, 653, 700, 730, 741, 772, 786, 802, 831, 835, 854, 864, 869, 882, 883, 931, 939, 952, 980, 989, 1048, 1065, 1068, 1068, 1084, 1088, 1091, 1123, 1130, 1145, 1154, 1183, 1191, 1193, 1213, 1225, 1276, 1281, 1291, 1304, 1314, 1324, 1334, 1335, 1357, 1367, 1382, 1390, 1394, 1394, 1434, 1443, 1458, 1464, 1469, 1470, 1480, 1481, 1489, 1491, 1499, 1502, 1506, 1512, 1515, 1607, 1785, 2939, 2943, 2948, 2992, 3027, 3034, 3037, 3048, 3050, 3073, 3083, 3085, 3091, 3104, 3110, 3115, 3116, 3120, 3131, 3136, 3290, 3658
Zero-point energy: 928 kJ/mol
Entropy at 298.15 K (vibrations below 60 cm^-1 counted as 60): 629.1 J/(mol K)
Rotational constants (GHz): 0.362, 0.246, 0.167